Calculated conformers of Cc1ccccc1COc1nc2c([nH]1)CCCCC2 (isolated molecules, atoms numbered as in the SMILES, hydrogens last, machine-learned potential, ±0.004 eV)

{"conformer": "1", "shape": "C6-C7-C8-O9 -109°; C7-C8-O9-C10 -174°; C8-O9-C10-N11 -1°", "energy_above_the_lowest_ev": 0.000}
{"conformer": "2", "shape": "C6-C7-C8-O9 -105°; C7-C8-O9-C10 179°; C8-O9-C10-N11 0°", "energy_above_the_lowest_ev": 0.002}
{"conformer": "3", "shape": "C6-C7-C8-O9 114°; C7-C8-O9-C10 145°; C8-O9-C10-N11 -5°", "energy_above_the_lowest_ev": 0.013}
{"conformer": "4", "shape": "C6-C7-C8-O9 107°; C7-C8-O9-C10 -80°; C8-O9-C10-N11 -12°", "energy_above_the_lowest_ev": 0.048}
{"conformer": "5", "shape": "C6-C7-C8-O9 -108°; C7-C8-O9-C10 81°; C8-O9-C10-N11 10°", "energy_above_the_lowest_ev": 0.048}